Tautomeric equilibria (computed, isolated molecules, 298.15 K, ±0.5 kcal/mol)

tautomer A: tautomer B | ΔH (A to B) (kcal/mol) | ΔG (A to B) (kcal/mol) | B at equilibrium (%)
O=C(CO)Oc1ccccc1: OC=C(O)Oc1ccccc1 | 23.8 | 24.0 | <1
O=C(CO)Oc1ccccc1: O=CC(O)Oc1ccccc1 | 14.6 | 15.1 | <1
O=C(COc1ccccc1)Oc1ccccc1: OC(=COc1ccccc1)Oc1ccccc1 | 21.9 | 21.6 | <1
O=C(CS)Oc1ccccc1: OC(C=S)Oc1ccccc1 | 23.9 | 24.5 | <1
O=C(CS)Oc1ccccc1: OC(=CS)Oc1ccccc1 | 18.3 | 18.8 | <1